**Calculated conformers (isolated molecules, atoms numbered as in the SMILES, hydrogens last, ±0.4 kJ/mol)**

Cc1ccc(COC(=N)CN(C)C)cc1:

conformer: shape | ΔE (kJ/mol)
1: C4-C5-C6-O7 81°; C5-C6-O7-C8 87°; C6-O7-C8-N9 1°; O7-C8-C10-N11 163°; C8-C10-N11-C12 -77° | 0.0
2: C4-C5-C6-O7 77°; C5-C6-O7-C8 83°; C6-O7-C8-N9 5°; O7-C8-C10-N11 -163°; C8-C10-N11-C12 78° | 0.4
3: C4-C5-C6-O7 86°; C5-C6-O7-C8 179°; C6-O7-C8-N9 -1°; O7-C8-C10-N11 161°; C8-C10-N11-C12 -76° | 1.4
4: C4-C5-C6-O7 -41°; C5-C6-O7-C8 -176°; C6-O7-C8-N9 3°; O7-C8-C10-N11 -160°; C8-C10-N11-C12 77° | 2.3

Cc1ccc(COC(=N)C[Si](C)(C)C)cc1:

1: C4-C5-C6-O7 -103°; C5-C6-O7-C8 82°; C6-O7-C8-N9 8°; O7-C8-C10-Si11 71°; C8-C10-Si11-C12 -80° | 0.0
2: C4-C5-C6-O7 90°; C5-C6-O7-C8 177°; C6-O7-C8-N9 1°; O7-C8-C10-Si11 80°; C8-C10-Si11-C12 177° | 5.9
3: C4-C5-C6-O7 -98°; C5-C6-O7-C8 -176°; C6-O7-C8-N9 -1°; O7-C8-C10-Si11 -84°; C8-C10-Si11-C12 60° | 5.9
4: C4-C5-C6-O7 -119°; C5-C6-O7-C8 177°; C6-O7-C8-N9 0°; O7-C8-C10-Si11 85°; C8-C10-Si11-C12 66° | 6.2

N#CCC(=N)OCC1CCC1:

1: C2-C3-C4-N5 119°; C3-C4-O6-C7 177°; C4-O6-C7-C8 -175°; O6-C7-C8-C9 68° | 0.0
2: C2-C3-C4-N5 118°; C3-C4-O6-C7 177°; C4-O6-C7-C8 -175°; O6-C7-C8-C9 70° | 1.0
3: C2-C3-C4-N5 118°; C3-C4-O6-C7 178°; C4-O6-C7-C8 -180°; O6-C7-C8-C9 -170° | 1.8
4: C2-C3-C4-N5 -129°; C3-C4-O6-C7 -178°; C4-O6-C7-C8 175°; O6-C7-C8-C9 -54° | 2.3
5: C2-C3-C4-N5 -123°; C3-C4-O6-C7 -176°; C4-O6-C7-C8 176°; O6-C7-C8-C9 -69° | 4.6

N#CCC(=N)OCF:

1: C2-C3-C4-N5 -3°; C3-C4-O6-C7 176°; C4-O6-C7-F8 -82° | 0.0
2: C2-C3-C4-N5 0°; C3-C4-O6-C7 180°; C4-O6-C7-F8 -179° | 3.6
3: C2-C3-C4-N5 119°; C3-C4-O6-C7 -179°; C4-O6-C7-F8 81° | 8.4
4: C2-C3-C4-N5 -108°; C3-C4-O6-C7 -178°; C4-O6-C7-F8 -178° | 13.7
5: C2-C3-C4-N5 -127°; C3-C4-O6-C7 171°; C4-O6-C7-F8 72° | 14.0

N#CCC(=N)OCc1ccc(C(F)(F)F)cc1:

1: C2-C3-C4-N5 2°; C3-C4-O6-C7 -177°; C4-O6-C7-C8 82°; O6-C7-C8-C9 73°; C10-C11-C12-F13 -39° | 0.0
2: C2-C3-C4-N5 1°; C3-C4-O6-C7 -178°; C4-O6-C7-C8 82°; O6-C7-C8-C9 72°; C10-C11-C12-F13 61° | 0.0
3: C2-C3-C4-N5 -2°; C3-C4-O6-C7 -180°; C4-O6-C7-C8 180°; O6-C7-C8-C9 98°; C10-C11-C12-F13 90° | 1.9
4: C2-C3-C4-N5 -116°; C3-C4-O6-C7 -171°; C4-O6-C7-C8 74°; O6-C7-C8-C9 40°; C10-C11-C12-F13 100° | 6.5
5: C2-C3-C4-N5 125°; C3-C4-O6-C7 177°; C4-O6-C7-C8 -173°; O6-C7-C8-C9 -142°; C10-C11-C12-F13 121° | 8.1